# Conformers, computed (gas phase, atoms numbered as in the SMILES, hydrogens last, ±0.4 kJ/mol)

## C=C[C@@H](S/C=C\O)c1ccc(N)cc1

conformer	shape	ΔE (kJ/mol)
1	C1-C2-C3-S4 117°; C2-C3-S4-C5 67°; C3-S4-C5-C6 95°; C5-C6-O7-H21 -2°; C2-C3-C8-C9 -29°	0.0
2	C1-C2-C3-S4 119°; C2-C3-S4-C5 71°; C3-S4-C5-C6 -103°; C5-C6-O7-H21 0°; C2-C3-C8-C9 158°	0.5
3	C1-C2-C3-S4 -10°; C2-C3-S4-C5 -69°; C3-S4-C5-C6 -103°; C5-C6-O7-H21 -1°; C2-C3-C8-C9 134°	1.2
4	C1-C2-C3-S4 -3°; C2-C3-S4-C5 -179°; C3-S4-C5-C6 106°; C5-C6-O7-H21 1°; C2-C3-C8-C9 130°	1.8
5	C1-C2-C3-S4 -136°; C2-C3-S4-C5 65°; C3-S4-C5-C6 -104°; C5-C6-O7-H21 -1°; C2-C3-C8-C9 129°	4.9

## C=C[C@@H](S/C=C/OC(C)=O)C1CC1

conformer	shape	ΔE (kJ/mol)
1	C1-C2-C3-S4 -121°; C2-C3-S4-C5 64°; C3-S4-C5-C6 125°; C5-C6-O7-C8 179°; C6-O7-C8-C9 -180°	0.0
2	C1-C2-C3-S4 111°; C2-C3-S4-C5 -64°; C3-S4-C5-C6 122°; C5-C6-O7-C8 180°; C6-O7-C8-C9 -179°	0.8
3	C1-C2-C3-S4 115°; C2-C3-S4-C5 -67°; C3-S4-C5-C6 122°; C5-C6-O7-C8 -179°; C6-O7-C8-C9 -179°	3.4
4	C1-C2-C3-S4 -13°; C2-C3-S4-C5 -65°; C3-S4-C5-C6 -121°; C5-C6-O7-C8 -173°; C6-O7-C8-C9 -178°	5.7
5	C1-C2-C3-S4 113°; C2-C3-S4-C5 -63°; C3-S4-C5-C6 -120°; C5-C6-O7-C8 -170°; C6-O7-C8-C9 -177°	6.3